# Calculated electron affinities of radicals (isolated molecules, 298.15 K, machine-learned potential, ±0.02 eV)

radical: anion, electron affinity (eV)
O=Cc1cccc(C(=O)[N]CF)c1: O=Cc1cccc(C(=O)[N-]CF)c1, 3.601